**Proton affinities (calculated, gas phase, 298.15 K, ±2 kJ/mol)**

CC(C)(C)NC(=S)NC1CCC1:

ion formed: atom | proton affinity (kJ/mol)
CC(C)(C)NC(=[SH+])NC1CCC1: S | 955.2

CC(C)(C)NC(=S)NCO:

CC(C)(C)NC(=[SH+])NCO: S | 933.7

CC(C)NC(=S)NCC#N:

CC(C)NC(=[SH+])NCC#N: S | 901.3